# Conformers (computed, gas phase, atoms numbered as in the SMILES, hydrogens last, machine-learned potential, ±0.1 kcal/mol)

## CC(=O)OCC[C@@H](Br)c1ccc(F)cc1

conformer	shape	energy above the lowest (kcal/mol)
1	C1-C2-O4-C5 -179°; C2-O4-C5-C6 75°; O4-C5-C6-C7 55°; C5-C6-C7-Br8 163°; C6-C7-C9-C10 129°	0.00
2	C1-C2-O4-C5 179°; C2-O4-C5-C6 177°; O4-C5-C6-C7 -60°; C5-C6-C7-Br8 178°; C6-C7-C9-C10 114°	0.14
3	C1-C2-O4-C5 179°; C2-O4-C5-C6 -179°; O4-C5-C6-C7 58°; C5-C6-C7-Br8 62°; C6-C7-C9-C10 122°	0.15
4	C1-C2-O4-C5 179°; C2-O4-C5-C6 83°; O4-C5-C6-C7 59°; C5-C6-C7-Br8 65°; C6-C7-C9-C10 -48°	0.21
5	C1-C2-O4-C5 -179°; C2-O4-C5-C6 -84°; O4-C5-C6-C7 -59°; C5-C6-C7-Br8 176°; C6-C7-C9-C10 117°	0.23

## C[C@@H](Br)CCC(F)(F)F

conformer	shape	energy above the lowest (kcal/mol)
1	C1-C2-C4-C5 175°; C2-C4-C5-C6 -178°; C4-C5-C6-F7 60°	0.00
2	C1-C2-C4-C5 179°; C2-C4-C5-C6 -67°; C4-C5-C6-F7 70°	0.56
3	C1-C2-C4-C5 64°; C2-C4-C5-C6 175°; C4-C5-C6-F7 59°	1.27
4	C1-C2-C4-C5 58°; C2-C4-C5-C6 64°; C4-C5-C6-F7 -69°	1.52
5	C1-C2-C4-C5 -61°; C2-C4-C5-C6 117°; C4-C5-C6-F7 61°	2.33